# Electron affinities of radicals (computed, isolated molecules, 298.15 K, ±1.9 kJ/mol)

radical	anion	electron affinity (kJ/mol)
CN(C)C[N]C(=O)C[N+](=O)[O-]	CN(C)C[N-]C(=O)C[N+](=O)[O-]	327
CN(C)C[N]C(=O)Cc1ccc(N)cc1	CN(C)C[N-]C(=O)Cc1ccc(N)cc1	268
CN(C)CNC(=O)[CH]c1ccc(N)cc1	CN(C)CNC(=O)[CH-]c1ccc(N)cc1	162
CN(C)CNC(=O)Cc1ccc([NH])cc1	CN(C)CNC(=O)Cc1ccc([NH-])cc1	197
C[N]C(=O)CB(O)O	C[N-]C(=O)CB(O)O	306
CNC(=O)[CH]B(O)O	CNC(=O)[CH-]B(O)O	226
CNC(=O)CB([O])O	CNC(=O)CB([O-])O	337
C[N]C(=O)CC#N	C[N-]C(=O)CC#N	311
CNC(=O)[CH]C#N	CNC(=O)[CH-]C#N	251